Calculated electron affinities of radicals (gas phase, 298.15 K, from a machine-learned potential, ±0.02 eV):

radical: anion | electron affinity (eV)
CC#CC(Br)CC[NH]: CC#CC(Br)CC[NH-] | 1.099
[CH2]C(=O)OCCC(Br)C#CC: [CH2-]C(=O)OCCC(Br)C#CC | 2.009